## Electron affinities of radicals (computed, gas phase, 298.15 K, machine-learned potential, ±0.6 kcal/mol)

| radical | anion | electron affinity (kcal/mol) |
| --- | --- | --- |
| Cc1cccc2ccc(C([NH])=O)cc12 | Cc1cccc2ccc(C([NH-])=O)cc12 | 72.1 |
| Cc1cccc2ccc([NH])cc12 | Cc1cccc2ccc([NH-])cc12 | 43.1 |
| [CH2]S(=O)(=O)c1ccc2cccc(C)c2c1 | [CH2-]S(=O)(=O)c1ccc2cccc(C)c2c1 | 56.4 |